Computed bonds broken and formed (isolated molecules, 298.15 K, bond dissociation enthalpies in kcal/mol, machine-learned potential, ±0.5 kcal/mol)

O=C1CC(CO)CN1 + C (methane) -> CO (methanol) + CC1CNC(=O)C1
Broken: O-C in O=C1CC(CO)CN1 94.7, C-H in C (methane) 104.7
Formed: O-C in CO (methanol) 91.8, C-H in CC1CNC(=O)C1 101.7
ΔH = 199.4 - 193.5 = 5.9 kcal/mol